# Bond strengths (computed, isolated molecules, 298.15 K, from a machine-learned potential, ±3 kJ/mol)

## COC(c1ccccc1)[Si](C)(C)C

bond: radicals formed; bond dissociation enthalpy (kJ/mol)
- C-O: [CH3] + C[Si](C)(C)C([O])c1ccccc1; 300.3
- C-O: C[O] + C[Si](C)(C)[CH]c1ccccc1; 300.7
- C-C: CO[CH][Si](C)(C)C + [c]1ccccc1; 399.7
- C-Si: CO[CH]c1ccccc1 + C[Si](C)C; 307.3
- C-Si: COC(c1ccccc1)[Si](C)C + [CH3]; 389.2
- C-H: [CH2]OC(c1ccccc1)[Si](C)(C)C + [H]; 403.4
- C-H: CO[C](c1ccccc1)[Si](C)(C)C + [H]; 365.3
- C-H: COC(c1[c]cccc1)[Si](C)(C)C + [H]; 470.6
- C-H: COC(c1c[c]ccc1)[Si](C)(C)C + [H]; 470.3
- C-H: COC(c1cc[c]cc1)[Si](C)(C)C + [H]; 472.6
- C-H: [CH2][Si](C)(C)C(OC)c1ccccc1 + [H]; 424.0

## COCC(Cc1ccccc1)c1ccccc1

- C-O: [CH3] + [O]CC(Cc1ccccc1)c1ccccc1; 349.8
- C-O: C[O] + [CH2]C(Cc1ccccc1)c1ccccc1; 359.9
- C-C: [CH2]OC + [CH](Cc1ccccc1)c1ccccc1; 317.3
- C-C: COC[CH]c1ccccc1 + [CH2]c1ccccc1; 280.8
- C-C: [CH2]C(COC)c1ccccc1 + [c]1ccccc1; 434.3
- C-C: COC[CH]Cc1ccccc1 + [c]1ccccc1; 430.3
- C-H: [CH2]OCC(Cc1ccccc1)c1ccccc1 + [H]; 402.7
- C-H: CO[CH]C(Cc1ccccc1)c1ccccc1 + [H]; 399.6
- C-H: COC[C](Cc1ccccc1)c1ccccc1 + [H]; 374.6
- C-H: COCC([CH]c1ccccc1)c1ccccc1 + [H]; 371.8
- C-H: COCC(Cc1[c]cccc1)c1ccccc1 + [H]; 471.9
- C-H: COCC(Cc1c[c]ccc1)c1ccccc1 + [H]; 470.0
- C-H: COCC(Cc1cc[c]cc1)c1ccccc1 + [H]; 471.6
- C-H: COCC(Cc1ccccc1)c1[c]cccc1 + [H]; 467.4
- C-H: COCC(Cc1ccccc1)c1c[c]ccc1 + [H]; 470.6
- C-H: COCC(Cc1ccccc1)c1cc[c]cc1 + [H]; 472.1